**Calculated vibrations of NC(=O)[C@H]1CC[C@](O)(C(=O)N[C@@H]2C[C@@H]3CCC[C@]32[N+](=O)[O-])C1, C14H21N3O5 (gas phase, harmonic)**

Harmonic vibrations (cm^-1): 26, 29, 40, 48, 54, 66, 88, 105, 124, 174, 187, 209, 228, 229, 246, 275, 284, 301, 307, 330, 401, 411, 421, 434, 444, 484, 539, 543, 567, 574, 592, 598, 626, 649, 661, 673, 747, 752, 754, 774, 779, 800, 836, 843, 860, 862, 882, 890, 906, 913, 949, 958, 989, 999, 1011, 1020, 1046, 1056, 1075, 1098, 1111, 1116, 1124, 1136, 1158, 1172, 1191, 1194, 1217, 1225, 1228, 1239, 1250, 1257, 1263, 1274, 1280, 1292, 1298, 1312, 1322, 1324, 1334, 1344, 1356, 1369, 1397, 1428, 1448, 1468, 1475, 1490, 1491, 1498, 1502, 1502, 1520, 1549, 1587, 1630, 1734, 1739, 3008, 3054, 3065, 3070, 3073, 3076, 3087, 3088, 3099, 3103, 3106, 3114, 3132, 3133, 3145, 3157, 3165, 3608, 3610, 3653, 3750
Zero-point energy: 9.789 eV
Entropy at 298.15 K (vibrations below 60 cm^-1 counted as 60): 618.0 J/(mol K)
Rotational constants (GHz): 0.818, 0.138, 0.137